Proton affinities (calculated, isolated molecules, 298.15 K, ±0.02 eV)

C#CC1COC(C(=O)OC)C1:

ion formed,atom,proton affinity (eV)
C#CC1COC(C(=[OH+])OC)C1,O,8.938
C#CC1C[OH+]C(C(=O)OC)C1,O,8.869
C#CC1COC(C(=O)[OH+]C)C1,O,8.245

C#CC1COC(C(C)=O)C1:

ion formed,atom,proton affinity (eV)
C#CC1COC(C(C)=[OH+])C1,O,9.019
C#CC1C[OH+]C(C(C)=O)C1,O,8.882

C#CC1COC(C(C)C)C1:

ion formed,atom,proton affinity (eV)
C#CC1C[OH+]C(C(C)C)C1,O,8.717